**Electron affinities of radicals (computed, isolated molecules, 298.15 K, ±0.02 eV)**

radical	anion	electron affinity (eV)
CC(O)=C[O]	CC(O)=C[O-]	1.288
CC([O])=CO	CC([O-])=CO	1.367
CS(=O)(=O)[CH]O[SiH3]	CS(=O)(=O)[CH-]O[SiH3]	1.921
[CH2]C(=O)NC1CCN(S)C(=O)C1	[CH2-]C(=O)NC1CCN(S)C(=O)C1	1.951
[CH2]C(=O)OCC=CC(=O)OC	[CH2-]C(=O)OCC=CC(=O)OC	1.952
O=C1[CH]CC(C(F)(F)F)CC1c1ccccc1	O=C1[CH-]CC(C(F)(F)F)CC1c1ccccc1	2.207
CC(=O)NC1[CH]C(=O)N(S)CC1	CC(=O)NC1[CH-]C(=O)N(S)CC1	2.281
CC(=O)NC1CCN([S])C(=O)C1	CC(=O)NC1CCN([S-])C(=O)C1	2.290
C=Cc1c(C)cccc1[O]	C=Cc1c(C)cccc1[O-]	2.310
O=C1CCC(C(F)(F)F)C[C]1c1ccccc1	O=C1CCC(C(F)(F)F)C[C-]1c1ccccc1	2.415
[CH2]S(=O)(=O)CO[SiH3]	[CH2-]S(=O)(=O)CO[SiH3]	2.623
C[N]C(=O)CC1CO1	C[N-]C(=O)CC1CO1	2.840
CC(=O)[N]C1CCN(S)C(=O)C1	CC(=O)[N-]C1CCN(S)C(=O)C1	3.217